Computed reaction enthalpies from bond strengths (isolated molecules, 298.15 K, bond dissociation enthalpies in kcal/mol, from a machine-learned potential, ±0.6 kcal/mol)

CN(Cc1ccccc1)C(=O)CCl + water (O) → phenol (Oc1ccccc1) + CN(C)C(=O)CCl
Broken: C-C in CN(Cc1ccccc1)C(=O)CCl 96.0, O-H in water (O) 118.6
Formed: C-O in phenol (Oc1ccccc1) 111.3, C-H in CN(C)C(=O)CCl 92.9
ΔH = 214.6 - 204.2 = 10.4 kcal/mol

CC(=O)OC1CCCCC1O + hydrogen bromide (Br) → CC(=O)OBr + cyclohexanol (OC1CCCCC1)
Broken: O-C in CC(=O)OC1CCCCC1O 92.2, Br-H in hydrogen bromide (Br) 87.2
Formed: O-Br in CC(=O)OBr 42.5, C-H in cyclohexanol (OC1CCCCC1) 99.7
ΔH = 179.4 - 142.2 = 37.2 kcal/mol

CN(C)c1cc2cccc(N)c2[nH]1 + water (O) → Nc1cccc2cc(O)[nH]c12 + dimethylamine (CNC)
Broken: C-N in CN(C)c1cc2cccc(N)c2[nH]1 101.8, O-H in water (O) 118.6
Formed: C-O in Nc1cccc2cc(O)[nH]c12 116.9, N-H in dimethylamine (CNC) 93.8
ΔH = 220.4 - 210.7 = 9.7 kcal/mol